# Calculated tautomers (gas phase, 298.15 K, from a machine-learned potential, ±3 kJ/mol)

tautomer A,tautomer B,ΔH (A to B) (kJ/mol),ΔG (A to B) (kJ/mol),B at equilibrium (%)
C=C(O)CNC(=O)c1cccc(C#N)c1,CC(=O)CNC(=O)c1cccc(C#N)c1,-46.3,-53.4,>99
CC(=O)CN=C(O)c1cccc(C#N)c1,CC(=O)CNC(=O)c1cccc(C#N)c1,-51.9,-58.1,>99
CC(O)=CNC(=O)c1cccc(C#N)c1,CC(=O)CNC(=O)c1cccc(C#N)c1,-31.9,-38.5,>99
CC(O)=CN=C(O)c1cccc(C#N)c1,CC(=O)CNC(=O)c1cccc(C#N)c1,-70.5,-75.1,>99